# Effects of one substituent, calculated (gas phase, 298.15 K, from a machine-learned potential, ±0.5 kcal/mol)

## Bond dissociation enthalpy

substituent	molecule	product	bond dissociation enthalpy (kcal/mol)
tert-butyl	Cc1ccc(C(C)(C)C)nc1	Cc1[c]cc(C(C)(C)C)nc1 + [H]	111.3
dimethylamino	Cc1ccc(N(C)C)nc1	Cc1[c]cc(N(C)C)nc1 + [H]	111.4
isopropyl	Cc1ccc(C(C)C)nc1	Cc1[c]cc(C(C)C)nc1 + [H]	111.4
ethyl	CCc1ccc(C)cn1	CCc1c[c]c(C)cn1 + [H]	111.4
cyclopropyl	Cc1ccc(C2CC2)nc1	Cc1[c]cc(C2CC2)nc1 + [H]	111.6
aminomethyl	Cc1ccc(CN)nc1	Cc1[c]cc(CN)nc1 + [H]	111.6
phenyl	Cc1ccc(-c2ccccc2)nc1	Cc1[c]cc(-c2ccccc2)nc1 + [H]	111.6
benzyl	Cc1ccc(Cc2ccccc2)nc1	Cc1[c]cc(Cc2ccccc2)nc1 + [H]	111.6
H	Cc1cccnc1	Cc1[c]ccnc1 + [H]	111.6
vinyl	C=Cc1ccc(C)cn1	C=Cc1c[c]c(C)cn1 + [H]	111.7
acetyl	CC(=O)c1ccc(C)cn1	CC(=O)c1c[c]c(C)cn1 + [H]	111.8
amino	Cc1ccc(N)nc1	Cc1[c]cc(N)nc1 + [H]	111.8
methylthio	CSc1ccc(C)cn1	CSc1c[c]c(C)cn1 + [H]	111.8
mercapto	Cc1ccc(S)nc1	Cc1[c]cc(S)nc1 + [H]	112.0
acetamido	CC(=O)Nc1ccc(C)cn1	CC(=O)Nc1c[c]c(C)cn1 + [H]	112.0
carbamoyl	Cc1ccc(C(N)=O)nc1	Cc1[c]cc(C(N)=O)nc1 + [H]	112.0
ethynyl	C#Cc1ccc(C)cn1	C#Cc1c[c]c(C)cn1 + [H]	112.0
formyl	Cc1ccc(C=O)nc1	Cc1[c]cc(C=O)nc1 + [H]	112.0
bromo	Cc1ccc(Br)nc1	Cc1[c]cc(Br)nc1 + [H]	112.0
hydroxymethyl	Cc1ccc(CO)nc1	Cc1[c]cc(CO)nc1 + [H]	112.0
methoxy	COc1ccc(C)cn1	COc1c[c]c(C)cn1 + [H]	112.0
methoxycarbonyl	COC(=O)c1ccc(C)cn1	COC(=O)c1c[c]c(C)cn1 + [H]	112.1
chloro	Cc1ccc(Cl)nc1	Cc1[c]cc(Cl)nc1 + [H]	112.2
hydroxy	Cc1ccc(O)nc1	Cc1[c]cc(O)nc1 + [H]	112.2
methylsulfonyl	Cc1ccc(S(C)(=O)=O)nc1	Cc1[c]cc(S(C)(=O)=O)nc1 + [H]	112.2
carboxy	Cc1ccc(C(=O)O)nc1	Cc1[c]cc(C(=O)O)nc1 + [H]	112.4
acetoxy	CC(=O)Oc1ccc(C)cn1	CC(=O)Oc1c[c]c(C)cn1 + [H]	112.4
trifluoromethyl	Cc1ccc(C(F)(F)F)nc1	Cc1[c]cc(C(F)(F)F)nc1 + [H]	112.5
fluoro	Cc1ccc(F)nc1	Cc1[c]cc(F)nc1 + [H]	112.6
cyano	Cc1ccc(C#N)nc1	Cc1[c]cc(C#N)nc1 + [H]	112.6
nitro	Cc1ccc([N+](=O)[O-])nc1	Cc1[c]cc([N+](=O)[O-])nc1 + [H]	112.8

## Deprotonation enthalpy

substituent	molecule	product	deprotonation enthalpy (kcal/mol)
carboxy	COCC(=O)NCC(=O)O	CO[CH-]C(=O)NCC(=O)O	354.2
methylsulfonyl	COCC(=O)NCS(C)(=O)=O	CO[CH-]C(=O)NCS(C)(=O)=O	360.2
nitro	COCC(=O)NC[N+](=O)[O-]	CO[CH-]C(=O)NC[N+](=O)[O-]	363.0
carbamoyl	COCC(=O)NCC(N)=O	CO[CH-]C(=O)NCC(N)=O	364.9
cyano	COCC(=O)NCC#N	CO[CH-]C(=O)NCC#N	366.1
hydroxymethyl	COCC(=O)NCCO	CO[CH-]C(=O)NCCO	366.9
acetamido	COCC(=O)NCNC(C)=O	CO[CH-]C(=O)NCNC(C)=O	367.2
hydroxy	COCC(=O)NCO	CO[CH-]C(=O)NCO	368.7
fluoro	COCC(=O)NCF	CO[CH-]C(=O)NCF	369.4
mercapto	COCC(=O)NCS	CO[CH-]C(=O)NCS	369.7
trifluoromethyl	COCC(=O)NCC(F)(F)F	CO[CH-]C(=O)NCC(F)(F)F	369.9
acetyl	COCC(=O)NCC(C)=O	CO[CH-]C(=O)NCC(C)=O	369.9
acetoxy	COCC(=O)NCOC(C)=O	CO[CH-]C(=O)NCOC(C)=O	370.2
formyl	COCC(=O)NCC=O	CO[CH-]C(=O)NCC=O	370.3
methylthio	COCC(=O)NCSC	CO[CH-]C(=O)NCSC	370.8
methoxy	COCNC(=O)COC	CO[CH-]C(=O)NCOC	372.3
benzyl	COCC(=O)NCCc1ccccc1	CO[CH-]C(=O)NCCc1ccccc1	372.8
phenyl	COCC(=O)NCc1ccccc1	CO[CH-]C(=O)NCc1ccccc1	373.3
methoxycarbonyl	COCC(=O)NCC(=O)OC	CO[CH-]C(=O)NCC(=O)OC	373.7
aminomethyl	COCC(=O)NCCN	CO[CH-]C(=O)NCCN	373.7
amino	COCC(=O)NCN	CO[CH-]C(=O)NCN	373.9
ethynyl	C#CCNC(=O)COC	C#CCNC(=O)[CH-]OC	374.1
dimethylamino	COCC(=O)NCN(C)C	CO[CH-]C(=O)NCN(C)C	375.2
vinyl	C=CCNC(=O)COC	C=CCNC(=O)[CH-]OC	375.8
cyclopropyl	COCC(=O)NCC1CC1	CO[CH-]C(=O)NCC1CC1	376.8
tert-butyl	COCC(=O)NCC(C)(C)C	CO[CH-]C(=O)NCC(C)(C)C	376.9
ethyl	CCCNC(=O)COC	CCCNC(=O)[CH-]OC	377.8
methyl	CCNC(=O)COC	CCNC(=O)[CH-]OC	378.0
isopropyl	COCC(=O)NCC(C)C	CO[CH-]C(=O)NCC(C)C	378.1
H	CNC(=O)COC	CNC(=O)[CH-]OC	378.9